# Reaction enthalpies from bond strengths (computed, isolated molecules, 298.15 K, bond dissociation enthalpies in kcal/mol, machine-learned potential, ±0.5 kcal/mol)

CSCC#CCC=O + hydrogen peroxide (OO) → CSCC#CCO + formic acid (O=CO): ΔH -68.9 kcal/mol
  broken: C-C in CSCC#CCC=O 70.7, O-O in hydrogen peroxide (OO) 50.1
  formed: C-O in CSCC#CCO 80.5, C-O in formic acid (O=CO) 109.2